Computed reaction energies (gas phase, 298.15 K, ±0.6 to 1.3 kcal/mol)

reaction                                                                                                           type                                                 reaction enthalpy (kcal/mol)  Gibbs energy of reaction (kcal/mol)
OB(O)C1CCNCC1 + ClCl ⇌ OB(O)C1(Cl)CCNCC1 + Cl                                                                      chlorination of a saturated carbon                   -32.1                         -31.0
OB(O)C1CCNCC1 + ClCl ⇌ OB(O)C1CCNC(Cl)C1 + Cl                                                                      chlorination of a saturated carbon                   -34.8                         -34.3
OB(O)C1CCOC(C(O)C2CCCC2)CC1 + C ⇌ CC1CCCC1 + OCC1CCC(B(O)O)CCO1                                                    exchange of groups with methane                      3.6                           0.3
OB(O)C1CCOC(C(O)C2CCCC2)CC1 + ClCl ⇌ OB(O)C1CCOC(Cl)(C(O)C2CCCC2)CC1 + Cl                                          chlorination of a saturated carbon                   -33.8                         -33.0
OB(O)C1CCOC(C(O)C2CCCC2)CC1 ⇌ O=C(C1CCCC1)C1CCC(B(O)O)CCO1 + [H][H]                                                loss of hydrogen from the alcohol                    14.9                          5.4
OB(O)C1CCOC(C(O)C2CCCC2)CC1 + ClCl ⇌ OB(O)C1CCOC(C(O)C2(Cl)CCCC2)CC1 + Cl                                          chlorination of a saturated carbon                   -31.1                         -30.6
OB(O)C1CCOC(C(O)C2CCCC2)CC1 ⇌ OB(O)C1CCOC(C=C2CCCC2)CC1 + O                                                        loss of water                                        11.2                          -1.0
OB(O)C1CCOC(C(O)C2CCCC2)CC1 ⇌ OB(O)C1CCOC(=CC2CCCC2)CC1 + O                                                        loss of water                                        7.8                           -4.8
OB(O)C1CCOC(C(O)C2CCCC2)CC1 + C ⇌ CC1CCC(B(O)O)CCO1 + OCC1CCCC1                                                    exchange of groups with methane                      9.3                           5.0
OB(O)C1CCOC1 + ClCl ⇌ OB(O)C1(Cl)CCOC1 + Cl                                                                        chlorination of a saturated carbon                   -31.4                         -30.9
OB(O)C1CCOC1 + ClCl ⇌ OB(O)C1COCC1Cl + Cl                                                                          chlorination of a saturated carbon                   -29.8                         -29.3
OB(O)C1CCOO1 + ClCl ⇌ OB(O)C1(Cl)CCOO1 + Cl                                                                        chlorination of a saturated carbon                   -32.0                         -31.5
OB(O)C1CCOO1 + ClCl ⇌ OB(O)C1OOCC1Cl + Cl                                                                          chlorination of a saturated carbon                   -28.9                         -28.1
OB(O)C1CSCO1 + ClCl ⇌ OB(O)C1OCSC1Cl + Cl                                                                          chlorination of a saturated carbon                   -31.9                         -31.1
OB(O)C1CSCO1 + OO ⇌ O=S1COC(B(O)O)C1 + O                                                                           oxidation of the sulfur atom with hydrogen peroxide  -53.8                         -52.5
OB(O)C1CSCO1 + ClCl ⇌ OB(O)C1CSC(Cl)O1 + Cl                                                                        chlorination of a saturated carbon                   -29.3                         -28.7
OB(O)C1OCCCO1 + ClCl ⇌ OB(O)C1(Cl)OCCCO1 + Cl                                                                      chlorination of a saturated carbon                   -36.2                         -35.6
OB(O)C1OCCCO1 + ClCl ⇌ OB(O)C1OCCC(Cl)O1 + Cl                                                                      chlorination of a saturated carbon                   -31.1                         -30.5
OB(O)CC(O)(Cc1cnsn1)Oc1ccc2cccc(O)c2c1 + O[N+](=O)[O-] ⇌ O=[N+]([O-])c1cc(O)c2cc(OC(O)(CB(O)O)Cc3cnsn3)ccc2c1 + O  nitration of the aromatic ring with nitric acid      -28.1                         -26.7
OB(O)CC(O)(Cc1cnsn1)Oc1ccc2cccc(O)c2c1 + ClCl ⇌ OB(O)C(Cl)C(O)(Cc1cnsn1)Oc1ccc2cccc(O)c2c1 + Cl                    chlorination of a saturated carbon                   -17.7                         -17.4
OB(O)CC(O)(Cc1cnsn1)Oc1ccc2cccc(O)c2c1 ⇌ OB(O)C=C(Cc1cnsn1)Oc1ccc2cccc(O)c2c1 + O                                  loss of water                                        16.7                          4.7
OB(O)CC(O)(Cc1cnsn1)Oc1ccc2cccc(O)c2c1 + O[N+](=O)[O-] ⇌ O=[N+]([O-])c1nsnc1CC(O)(CB(O)O)Oc1ccc2cccc(O)c2c1 + O    nitration of the aromatic ring with nitric acid      -21.7                         -19.3
OB(O)CC(O)(Cc1cnsn1)Oc1ccc2cccc(O)c2c1 + C ⇌ CB(O)O + CC(O)(Cc1cnsn1)Oc1ccc2cccc(O)c2c1                            exchange of groups with methane                      2.6                           -0.9
OB(O)CC(O)(Cc1cnsn1)Oc1ccc2cccc(O)c2c1 + C ⇌ CCc1cnsn1 + OB(O)CC(O)Oc1ccc2cccc(O)c2c1                              exchange of groups with methane                      6.7                           2.6
OB(O)CC(O)(Cc1cnsn1)Oc1ccc2cccc(O)c2c1 ⇌ OB(O)CC(=Cc1cnsn1)Oc1ccc2cccc(O)c2c1 + O                                  loss of water                                        18.2                          5.7
OB(O)CC(O)(Cc1cnsn1)Oc1ccc2cccc(O)c2c1 + ClCl ⇌ OB(O)CC(O)(Oc1ccc2cccc(O)c2c1)C(Cl)c1cnsn1 + Cl                    chlorination of a saturated carbon                   -26.8                         -25.8
OB(O)CC1CCCS1 + OO ⇌ O=S1CCCC1CB(O)O + O                                                                           oxidation of the sulfur atom with hydrogen peroxide  -55.8                         -53.9
OB(O)CC1CCCS1 + ClCl ⇌ OB(O)C(Cl)C1CCCS1 + Cl                                                                      chlorination of a saturated carbon                   -27.8                         -27.4
OB(O)CC1CCCS1 + C ⇌ CB(O)O + CC1CCCS1                                                                              exchange of groups with methane                      1.0                           -2.2
OB(O)CC1CCCS1 + ClCl ⇌ OB(O)CC1CCC(Cl)S1 + Cl                                                                      chlorination of a saturated carbon                   -27.7                         -27.5